# Calculated reaction enthalpies from bond strengths (isolated molecules, 298.15 K, bond dissociation enthalpies in kJ/mol, machine-learned potential, ±2 kJ/mol)

CN=C(CCl)OC(F)(F)F + methane (C) → CN=C(C)OC(F)(F)F + chloromethane (CCl): ΔH -3.1 kJ/mol
  broken: C-C in CN=C(CCl)OC(F)(F)F 366.3, C-H in methane (C) 438.0
  formed: C-C in CN=C(C)OC(F)(F)F 392.6, C-H in chloromethane (CCl) 414.8